Conformers, computed (isolated molecules, atoms numbered as in the SMILES, hydrogens last, ±0.4 kJ/mol)

S[C@H]1C[C@H]2CCNC[C@@H]2C1

conformer: shape | relative energy (kJ/mol)
- 1: H11-S1-C2-C3 -60°; C3 on C4 equatorial; C10 on C9 equatorial | 0.00
- 2: H11-S1-C2-C3 176°; C3 on C4 equatorial; C10 on C9 equatorial | 0.01
- 3: H11-S1-C2-C3 175° | 24.53
- 4: H11-S1-C2-C3 54° | 25.13
- 5: H11-S1-C2-C3 -58° | 25.77

S[C@@H]1C[C@@H]2CCNC[C@@H]2C1

- 1: H11-S1-C2-C3 -65°; C3 on C4 equatorial; C10 on C9 axial | 0.00
- 2: H11-S1-C2-C3 178°; C3 on C4 equatorial; C10 on C9 axial | 0.79
- 3: H11-S1-C2-C3 65°; C3 on C4 equatorial; C10 on C9 axial | 1.41
- 4: H11-S1-C2-C3 -177°; C3 on C4 axial; C10 on C9 equatorial | 4.82
- 5: H11-S1-C2-C3 64°; C3 on C4 axial; C10 on C9 equatorial | 4.87

CC(C)(C)[C@H]1CC[C@H]1S

- 1: C1-C2-C5-C6 -170°; C7-C8-S9-H25 -70° | 0.00
- 2: C1-C2-C5-C6 -49°; C7-C8-S9-H25 46° | 1.89

C=C[C@H]1N[C@H](NO)C[C@@H]1N

- 1: C1-C2-C3-N4 134°; N4-C5-N6-O7 53°; C5-N6-O7-H18 123°; C8-C9-N10-H22 66° | 0.00
- 2: C1-C2-C3-N4 135°; N4-C5-N6-O7 -50°; C5-N6-O7-H18 -129°; C8-C9-N10-H22 -178° | 4.86
- 3: C1-C2-C3-N4 -8°; N4-C5-N6-O7 53°; C5-N6-O7-H18 123°; C8-C9-N10-H22 173° | 5.66
- 4: C1-C2-C3-N4 -8°; N4-C5-N6-O7 53°; C5-N6-O7-H18 122°; C8-C9-N10-H22 -65° | 5.67
- 5: C1-C2-C3-N4 127°; N4-C5-N6-O7 -46°; C5-N6-O7-H18 44°; C8-C9-N10-H22 -180°; hydrogen bond O7-H···N4 2.10 Å | 5.90

C=C[C@H]1N[C@@H](NO)C[C@@H]1N

- 1: C1-C2-C3-N4 132°; N4-C5-N6-O7 -68°; C5-N6-O7-H18 97°; C8-C9-N10-H22 -173° | 0.00
- 2: C1-C2-C3-N4 125°; N4-C5-N6-O7 49°; C5-N6-O7-H18 -45°; C8-C9-N10-H22 72°; hydrogen bond O7-H···N4 2.12 Å | 0.28
- 3: C1-C2-C3-N4 134°; N4-C5-N6-O7 171°; C5-N6-O7-H18 125°; C8-C9-N10-H22 -178° | 0.31
- 4: C1-C2-C3-N4 134°; N4-C5-N6-O7 60°; C5-N6-O7-H18 126°; C8-C9-N10-H22 -62° | 2.56
- 5: C1-C2-C3-N4 131°; N4-C5-N6-O7 55°; C5-N6-O7-H18 126°; C8-C9-N10-H22 -177°; hydrogen bond N4-H···O7 2.25 Å | 6.64

CO/C=C\CNC(C)=O

- 1: C1-O2-C3-C4 -171°; C3-C4-C5-N6 -109°; C4-C5-N6-C7 -79°; C5-N6-C7-C8 175° | 0.00
- 2: C1-O2-C3-C4 -169°; C3-C4-C5-N6 -113°; C4-C5-N6-C7 -87°; C5-N6-C7-C8 173° | 0.15
- 3: C1-O2-C3-C4 167°; C3-C4-C5-N6 -6°; C4-C5-N6-C7 -177°; C5-N6-C7-C8 -178° | 2.48
- 4: C1-O2-C3-C4 -134°; C3-C4-C5-N6 113°; C4-C5-N6-C7 -75°; C5-N6-C7-C8 176° | 3.04